**Conformers, computed (isolated molecules, atoms numbered as in the SMILES, hydrogens last, from a machine-learned potential, ±0.004 eV)**

**NC[C@@H]1N[C@H]1Oc1ccccc1**

conformer: shape | energy above the lowest (eV)
1: H13-N1-C2-C3 -178°; N1-C2-C3-N4 40°; N4-C5-O6-C7 -84°; C5-O6-C7-C8 -169° | 0.000
2: H13-N1-C2-C3 63°; N1-C2-C3-N4 -76°; N4-C5-O6-C7 -83°; C5-O6-C7-C8 11° | 0.014
3: H13-N1-C2-C3 -62°; N1-C2-C3-N4 -73°; N4-C5-O6-C7 -84°; C5-O6-C7-C8 12° | 0.023
4: H13-N1-C2-C3 -60°; N1-C2-C3-N4 42°; N4-C5-O6-C7 157°; C5-O6-C7-C8 178° | 0.026
5: H13-N1-C2-C3 62°; N1-C2-C3-N4 -74°; N4-C5-O6-C7 159°; C5-O6-C7-C8 -6° | 0.051

**NC[C@@H]1N[C@@H]1[N+](=O)[O-]**

1: H9-N1-C2-C3 -72°; N1-C2-C3-N4 159°; N4-C5-N6-O7 -4° | 0.000
2: H9-N1-C2-C3 -60°; N1-C2-C3-N4 156°; N4-C5-N6-O7 -3° | 0.020
3: H9-N1-C2-C3 67°; N1-C2-C3-N4 -86°; N4-C5-N6-O7 -5°; hydrogen bond N4-H···O7 2.23 Å | 0.039
4: H9-N1-C2-C3 -143°; N1-C2-C3-N4 -11°; N4-C5-N6-O7 167°; hydrogen bond N1-H···O8 2.27 Å; hydrogen bond N4-H···N1 2.27 Å | 0.047

15
NC[C@@H]1N[C@@H]1[N+](=O)[O-] conformer 1, 0.000 eV
N 0.9715 0.0432 1.8100
C -0.2673 -0.3739 1.1613
C -0.6911 0.7032 0.2008
N -1.6018 0.4396 -0.9202
C -0.2240 0.7354 -1.2075
N 0.6537 -0.3672 -1.6460
O 0.1953 -1.5004 -1.6825
O 1.7986 -0.0569 -1.9344
H 1.7456 -0.0046 1.1598
H 1.1951 -0.5734 2.5783
H -1.0396 -0.4593 1.9259
H -0.2098 -1.3370 0.6466
H -0.8306 1.6727 0.6599
H -1.7335 -0.5641 -1.0256
H 0.0379 1.6426 -1.7264

15
NC[C@@H]1N[C@@H]1[N+](=O)[O-] conformer 2, 0.020 eV
N 0.4001 -0.4277 -2.0375
C 1.0075 0.0274 -0.7965
C 0.1315 0.9368 0.0335
N 0.3085 1.0930 1.4853
C -0.8625 0.4132 1.0010
N -0.9375 -1.0540 1.1496
O 0.0234 -1.6428 1.6225
O -1.9729 -1.5764 0.7693
H -0.4528 -0.9407 -1.8569
H 0.1620 0.3519 -2.6353
H 1.9222 0.5681 -1.0401
H 1.3029 -0.8431 -0.2126
H -0.1555 1.8585 -0.4595
H 0.9605 0.3891 1.8255
H -1.8375 0.8469 1.1515

15
NC[C@@H]1N[C@@H]1[N+](=O)[O-] conformer 3, 0.039 eV
N 1.6291 -1.6022 0.5056
C 0.8239 -0.7237 -0.3403
C 0.4941 0.5146 0.4433
N -0.6691 0.5699 1.3489
C -0.6777 1.3711 0.1543
N -1.5703 0.9656 -0.9527
O -2.1988 -0.0781 -0.8444
O -1.6135 1.7232 -1.9069
H 1.0780 -1.9434 1.2825
H 1.9278 -2.4133 -0.0181
H 1.4320 -0.4355 -1.1986
H -0.0912 -1.1846 -0.7200
H 1.3612 1.0251 0.8415
H -1.2695 -0.2346 1.1777
H -0.6562 2.4459 0.2270

15
NC[C@@H]1N[C@@H]1[N+](=O)[O-] conformer 4, 0.047 eV
N -0.9808 1.5334 0.4783
C 0.1855 1.2141 -0.3368
C 0.0356 -0.1173 -1.0718
N -1.0553 -1.0249 -0.7321
C 0.2859 -1.4279 -0.4135
N 0.7580 -1.3915 0.9806
O 1.8021 -1.9782 1.2089
O 0.0995 -0.7759 1.8087
H -1.1676 2.5238 0.4618
H -0.8381 1.2553 1.4374
H 1.1180 1.2150 0.2342
H 0.2868 1.9797 -1.1029
H 0.2687 -0.0887 -2.1280
H -1.5177 -0.6407 0.0919
H 0.7194 -2.2762 -0.9167